**Electron affinities of radicals (computed, gas phase, 298.15 K, from a machine-learned potential, ±0.5 kcal/mol)**

radical: anion; electron affinity (kcal/mol)
CN(C)C[N]C(=O)NCN: CN(C)C[N-]C(=O)NCN; 59.5
CN(C)CNC(=O)[N]CN: CN(C)CNC(=O)[N-]CN; 60.3
CN(C)CNC(=O)NC[NH]: CN(C)CNC(=O)NC[NH-]; 32.7